# Isomers (calculated, isolated molecules, 298.15 K)

## C8H10ClF3O (±0.01 eV)

{"isomer": "C=C[C@@H](CCl)OC/C=C\\C(F)(F)F", "enthalpy_above_the_lowest_of_these_ev": 0.134}
{"isomer": "C=C[C@@H](CCl)OC/C=C/C(F)(F)F", "enthalpy_above_the_lowest_of_these_ev": 0.000}

## C8H11FO2 (±0.009 eV)

{"isomer": "O=C1OC[C@@H](C2CC2)[C@H]1CF", "enthalpy_above_the_lowest_of_these_ev": 0.026}
{"isomer": "O=C1OC[C@@H](C2CC2)[C@@H]1CF", "enthalpy_above_the_lowest_of_these_ev": 0.000}

## C9H18N2 (±0.009 eV)

{"isomer": "NNC1CC[C@@H]2CC[C@H]2CC1", "enthalpy_above_the_lowest_of_these_ev": 0.050}
{"isomer": "NN[C@@H]1CC[C@@H]2CC[C@@H]2CC1", "enthalpy_above_the_lowest_of_these_ev": 0.005}
{"isomer": "NN[C@H]1CC[C@@H]2CC[C@@H]2CC1", "enthalpy_above_the_lowest_of_these_ev": 0.000}

## C11H11N (±0.02 eV)

{"isomer": "C=CC[C@@H](C#N)c1ccccc1", "enthalpy_above_the_lowest_of_these_ev": 0.016}
{"isomer": "C=C[C@@H](CC#N)c1ccccc1", "enthalpy_above_the_lowest_of_these_ev": 0.000}

## C9H10ClNO (±0.01 eV)

{"isomer": "O/N=C(\\CCl)Cc1ccccc1", "enthalpy_above_the_lowest_of_these_ev": 0.037}
{"isomer": "O/N=C(/CCl)Cc1ccccc1", "enthalpy_above_the_lowest_of_these_ev": 0.000}

## C15H21F2N3OS (±0.014 eV)

{"isomer": "O=C(Nc1nnsc1C(F)F)[C@@H]1CCCC[C@@H]2CCCC[C@@H]21", "enthalpy_above_the_lowest_of_these_ev": 0.067}
{"isomer": "O=C(Nc1nnsc1C(F)F)[C@@H]1CCCC[C@H]2CCCC[C@@H]21", "enthalpy_above_the_lowest_of_these_ev": 0.057}
{"isomer": "O=C(Nc1nnsc1C(F)F)[C@@H]1CCCC[C@H]2CCCC[C@H]21", "enthalpy_above_the_lowest_of_these_ev": 0.036}
{"isomer": "O=C(Nc1nnsc1C(F)F)[C@@H]1CCCC[C@@H]2CCCC[C@H]21", "enthalpy_above_the_lowest_of_these_ev": 0.000}

## C11H14ClNO3 (±0.03 eV)

{"isomer": "O=[N+]([O-])c1ccc(CC[C@@H](Cl)CCO)cc1", "enthalpy_above_the_lowest_of_these_ev": 3.286}
{"isomer": "CO[C@@]1(CO)CO[C@H](Cl)Cc2ccncc21", "enthalpy_above_the_lowest_of_these_ev": 1.708}
{"isomer": "CC(=O)NCOCOCc1ccc(Cl)cc1", "enthalpy_above_the_lowest_of_these_ev": 0.951}
{"isomer": "CN(C)COC(=O)OCc1ccc(Cl)cc1", "enthalpy_above_the_lowest_of_these_ev": 0.840}
{"isomer": "CC[C@@H](Oc1ccc(Cl)c(CN)c1)C(=O)O", "enthalpy_above_the_lowest_of_these_ev": 0.562}
{"isomer": "CO[C@@](O)(CNC(C)=O)c1ccc(Cl)cc1", "enthalpy_above_the_lowest_of_these_ev": 0.317}
{"isomer": "CC(=O)N[C@@H](O)[C@H](O)Cc1ccc(Cl)cc1", "enthalpy_above_the_lowest_of_these_ev": 0.000}

## C17H30N2O4S (±0.04 eV)

{"isomer": "CC(C)[C@@H]1CCN[C@@H](C=O)[C@@H]1NS(=O)(=O)[C@@H]1CC[C@@H]2COC[C@@H]2C1", "enthalpy_above_the_lowest_of_these_ev": 0.556}
{"isomer": "CCO[C@@H]1C[C@@H]2[C@@H](CN(C(=O)O[C@@H]3CCCCSC3)[C@H]2CCO)N1", "enthalpy_above_the_lowest_of_these_ev": 0.000}